Enthalpies of isomers, calculated (isolated molecules, 298.15 K, from a machine-learned potential, ±0.015 eV)

C12H20O2:

isomer,relative enthalpy (eV)
COC(=O)[C@H]1CCC=C[C@@H]1C(C)(C)C,0.000
COC(=O)[C@H]1CCC=C[C@H]1C(C)(C)C,0.142

C9H10O:

isomer,relative enthalpy (eV)
C=C[C@H](O)c1ccccc1,0.000
C=C(C)[C@H]1C=CC=CC1=O,0.574
C=CC[C@H]1C=CC=CC1=O,0.649
CC#C[C@H]1CC=CC(=O)C1,1.129
C#CC[C@H]1CC=CC(=O)C1,1.246
C=C/C=C(\C#CC)C(C)=O,1.633
C=C/C=C(\C)C(=O)C#CC,1.827
C#CCC(=O)/C(C)=C/C=C,2.009